Calculated geometry (isolated molecules, Å, at the energy minimum):

27
C11H12ClNO2
H 1.0932 1.5058 3.2690
H 1.5819 3.3208 -0.5788
O -0.6044 -0.6843 -1.7280
H 0.6321 1.2944 -1.6515
H 1.0950 -2.2651 0.6971
Cl 2.2232 -1.8094 -1.3110
C 0.7329 1.3471 -0.5793
C 0.4607 0.3292 1.5870
H -3.1845 -1.1570 0.9908
C -1.0406 -1.7839 -2.5145
C 0.3248 0.2697 0.2001
C 0.9912 1.4550 2.1951
H -2.2029 0.3139 0.8096
H 0.1321 -0.5052 2.1909
C -2.4525 -0.6520 0.3689
C 1.9427 3.7067 2.0302
C 1.2660 2.4801 0.0211
H 0.3342 -3.0638 -0.6872
H -1.5023 -1.3563 -3.3987
O -1.3169 -1.5080 0.3254
H -0.1978 -2.4056 -2.8186
C 0.7818 -2.1404 -0.3340
H -2.8615 -0.4930 -0.6282
C 1.3954 2.5356 1.4083
N 2.3831 4.6520 2.5340
C -0.2348 -0.9982 -0.4201
H -1.7722 -2.3883 -1.9777
SMILES: COC(CCl)(OC)c1ccc(C#N)cc1

26
C10H13ClO2
H 1.8585 -0.4240 -1.3277
H -0.3157 -1.5766 -1.9362
H -0.6099 2.7096 -0.4950
C 1.7392 -0.5817 -0.2639
C -2.8850 0.8829 -0.3693
O -1.6629 0.5583 0.2745
H 1.0470 2.0753 -0.4244
H 3.7841 -1.1427 0.0433
O -0.2901 0.9524 -1.5587
H -3.4484 1.4817 0.3393
H -0.6238 -0.3885 2.1465
H 3.5091 -1.4787 2.4817
C 0.1706 2.2015 -1.0610
H -2.7124 1.4610 -1.2777
C 2.6678 -1.1678 1.8787
C 1.4279 -0.9535 2.4679
H -1.9143 -0.8313 -2.1009
C 2.8221 -0.9804 0.5086
Cl -1.8540 -2.4347 -0.3844
C -0.6723 0.0328 -0.5584
C 0.4949 -0.3623 0.3258
H 1.3018 -1.0999 3.5313
H 0.4349 2.7915 -1.9331
H -3.4550 -0.0166 -0.6064
C 0.3421 -0.5529 1.6950
C -1.1561 -1.1556 -1.3953
SMILES: COC(CCl)(OC)c1ccccc1